Electron affinities of radicals, calculated (gas phase, 298.15 K, machine-learned potential, ±2 kJ/mol):

radical: anion | electron affinity (kJ/mol)
- N#C[CH]CC(=O)SCc1ccc(C(F)(F)F)cc1: N#C[CH-]CC(=O)SCc1ccc(C(F)(F)F)cc1 | 211.9
- N#CC[CH]C(=O)SCc1ccc(C(F)(F)F)cc1: N#CC[CH-]C(=O)SCc1ccc(C(F)(F)F)cc1 | 284.0
- N#CCCSC(=O)[CH]C(F)F: N#CCCSC(=O)[CH-]C(F)F | 314.2
- N#CCCSC(=O)[CH]C=O: N#CCCSC(=O)[CH-]C=O | 346.1
- N#C[CH]SC(=O)CCC(=O)O: N#C[CH-]SC(=O)CCC(=O)O | 242.9
- N#CCSC(=O)[CH]CC(=O)O: N#CCSC(=O)[CH-]CC(=O)O | 319.8
- N#CCSC(=O)C[CH]C(=O)O: N#CCSC(=O)C[CH-]C(=O)O | 254.3
- N#CCSC(=O)CCC([O])=O: N#CCSC(=O)CCC(=O)[O-] | 382.4
- N#C[CH]SC(=O)CCF: N#C[CH-]SC(=O)CCF | 222.2
- N#CCSC(=O)[CH]CF: N#CCSC(=O)[CH-]CF | 290.9
- N#Cc1ccc([CH]C(=O)SCCC(=O)O)cc1: N#Cc1ccc([CH-]C(=O)SCCC(=O)O)cc1 | 285.5
- N#Cc1ccc(CC(=O)SCCC([O])=O)cc1: N#Cc1ccc(CC(=O)SCCC(=O)[O-])cc1 | 382.9
- [NH]C(=O)CSC(=O)CC1CC1: [NH-]C(=O)CSC(=O)CC1CC1 | 312.3
- NC(=O)[CH]SC(=O)CC1CC1: NC(=O)[CH-]SC(=O)CC1CC1 | 218.4
- NC(=O)CSC(=O)[CH]C1CC1: NC(=O)CSC(=O)[CH-]C1CC1 | 232.4
- [NH]CC(=O)SCB(O)O: [NH-]CC(=O)SCB(O)O | 159.6
- N[CH]C(=O)SCB(O)O: N[CH-]C(=O)SCB(O)O | 182.5
- NCC(=O)SCB([O])O: NCC(=O)SCB([O-])O | 335.7
- [NH]CCC(=O)SCOc1ccccc1: [NH-]CCC(=O)SCOc1ccccc1 | 136.1
- NC[CH]C(=O)SCOc1ccccc1: NC[CH-]C(=O)SCOc1ccccc1 | 242.2
- NCSC(=O)[CH]C(=O)O: NCSC(=O)[CH-]C(=O)O | 332.1
- NCSC(=O)CC([O])=O: NCSC(=O)CC(=O)[O-] | 385.9
- O=C([CH]Br)SCc1ccc(F)cc1: O=C([CH-]Br)SCc1ccc(F)cc1 | 259.8
- O=C([CH]C(F)F)SCCl: O=C([CH-]C(F)F)SCCl | 308.8